Computed vibrations (isolated molecules, harmonic)

COC[C@H]1CCC=C[C@H]1OC(F)(F)F, C9H13F3O2

Vibrational wavenumbers, cm⁻¹: 28, 46, 73, 82, 105, 129, 177, 199, 223, 236, 273, 333, 384, 400, 430, 489, 508, 550, 558, 628, 630, 689, 741, 757, 836, 879, 898, 949, 967, 989, 1000, 1019, 1030, 1076, 1105, 1133, 1136, 1171, 1179, 1183, 1192, 1217, 1245, 1255, 1272, 1277, 1312, 1318, 1336, 1380, 1390, 1407, 1412, 1434, 1437, 1481, 1482, 1500, 1502, 1511, 1528, 1702, 2982, 2998, 3016, 3020, 3034, 3043, 3055, 3071, 3090, 3105, 3142, 3162, 3191
Zero-point energy: 573 kJ/mol
Entropy at 298.15 K (vibrations below 60 cm^-1 counted as 60): 488.5 J/(mol K)
Rotational constants (GHz): 0.770, 0.623, 0.400

COC[C@H]1CCC=C[C@@H]1OC(F)(F)F, C9H13F3O2

Vibrational wavenumbers, cm⁻¹: 37, 45, 74, 80, 111, 121, 175, 212, 234, 257, 276, 331, 364, 390, 419, 476, 495, 543, 600, 632, 663, 679, 709, 757, 848, 886, 905, 927, 956, 964, 996, 1038, 1063, 1071, 1083, 1122, 1142, 1168, 1176, 1186, 1213, 1221, 1230, 1264, 1270, 1280, 1312, 1325, 1329, 1375, 1384, 1406, 1417, 1424, 1438, 1482, 1485, 1500, 1502, 1512, 1529, 1707, 2982, 2998, 3018, 3028, 3033, 3046, 3056, 3068, 3077, 3094, 3141, 3164, 3191
Zero-point energy: 572 kJ/mol
Entropy at 298.15 K (vibrations below 60 cm^-1 counted as 60): 488.2 J/(mol K)
Rotational constants (GHz): 0.810, 0.580, 0.380

O=[N+]([O-])/C=[O+]/[O-], CHNO4

Vibrational wavenumbers, cm⁻¹: 115, 211, 226, 435, 516, 684, 761, 770, 1019, 1064, 1247, 1362, 1397, 1601, 3263
Zero-point energy: 88 kJ/mol
Entropy at 298.15 K (vibrations below 60 cm^-1 counted as 60): 315.2 J/(mol K)
Rotational constants (GHz): 11.706, 2.294, 1.918